Tautomers (calculated, gas phase, 298.15 K, ±1.9 kJ/mol)

| tautomer A | tautomer B | ΔH (A to B) (kJ/mol) | ΔG (A to B) (kJ/mol) |
| --- | --- | --- | --- |
| CN(C)c1cnc(S)cn1 | CN(C)c1c[nH]c(=S)cn1 | 20.9 | 25.5 |